## Conformers (calculated, gas phase, atoms numbered as in the SMILES, hydrogens last, from a machine-learned potential, ±0.004 eV)

### CC(=O)[C@H]1CCC[C@@H]1N[N+](=O)[O-]

{"conformer": "1", "shape": "C1-C2-C4-C5 102°; C7-C8-N9-N10 165°; C8-N9-N10-O11 25°", "energy_above_the_lowest_ev": 0.000}
{"conformer": "2", "shape": "C1-C2-C4-C5 103°; C7-C8-N9-N10 169°; C8-N9-N10-O11 -159°", "energy_above_the_lowest_ev": 0.014}
{"conformer": "3", "shape": "C1-C2-C4-C5 154°; C7-C8-N9-N10 -175°; C8-N9-N10-O11 156°", "energy_above_the_lowest_ev": 0.019}
{"conformer": "4", "shape": "C1-C2-C4-C5 109°; C7-C8-N9-N10 -171°; C8-N9-N10-O11 -23°", "energy_above_the_lowest_ev": 0.023}
{"conformer": "5", "shape": "C1-C2-C4-C5 48°; C7-C8-N9-N10 77°; C8-N9-N10-O11 157°; hydrogen bond N9-H···O3 2.23 Å", "energy_above_the_lowest_ev": 0.051}

### C[C@H](CC(N)=O)C(C)(C)C

{"conformer": "1", "shape": "C1-C2-C3-C4 69°; C2-C3-C4-N5 -137°; C3-C4-N5-H17 -175°; C1-C2-C7-C8 71°", "energy_above_the_lowest_ev": 0.000}
{"conformer": "2", "shape": "C1-C2-C3-C4 63°; C2-C3-C4-N5 71°; C3-C4-N5-H17 8°; C1-C2-C7-C8 -170°", "energy_above_the_lowest_ev": 0.039}
{"conformer": "3", "shape": "C1-C2-C3-C4 -70°; C2-C3-C4-N5 82°; C3-C4-N5-H17 -2°; C1-C2-C7-C8 173°", "energy_above_the_lowest_ev": 0.088}
{"conformer": "4", "shape": "C1-C2-C3-C4 -65°; C2-C3-C4-N5 -122°; C3-C4-N5-H17 -172°; C1-C2-C7-C8 177°", "energy_above_the_lowest_ev": 0.098}

### C[C@H]1CCC[C@H]2CCS[C@@]21C(=O)O

{"conformer": "1", "shape": "S9-C10-C11-O12 169°; C10-C11-O13-H29 4°; C1 on C2 equatorial; C7 on C6 equatorial; S9 on C10 equatorial; C11 on C10 axial", "energy_above_the_lowest_ev": 0.000}
{"conformer": "2", "shape": "S9-C10-C11-O12 105°; C10-C11-O13-H29 176°; C1 on C2 equatorial; C7 on C6 equatorial; S9 on C10 equatorial; C11 on C10 axial", "energy_above_the_lowest_ev": 0.032}
{"conformer": "3", "shape": "S9-C10-C11-O12 167°; C10-C11-O13-H29 4°", "energy_above_the_lowest_ev": 0.307}